Deprotonation enthalpy by substituent (computed, gas phase, 298.15 K, machine-learned potential, ±0.5 kcal/mol)

{"substituent": "methoxycarbonyl", "molecule": "COC(=O)c1ccc(C(N)=O)[nH]1", "product": "COC(=O)c1ccc(C(N)=O)[n-]1", "deprotonation_enthalpy_kcal_per_mol": 336.5}
{"substituent": "isopropyl", "molecule": "CC(C)c1ccc(C(N)=O)[nH]1", "product": "CC(C)c1ccc(C(N)=O)[n-]1", "deprotonation_enthalpy_kcal_per_mol": 344.1}
{"substituent": "acetoxy", "molecule": "CC(=O)Oc1ccc(C(N)=O)[nH]1", "product": "CC(=O)Oc1ccc(C(N)=O)[n-]1", "deprotonation_enthalpy_kcal_per_mol": 337.2}
{"substituent": "dimethylamino", "molecule": "CN(C)c1ccc(C(N)=O)[nH]1", "product": "CN(C)c1ccc(C(N)=O)[n-]1", "deprotonation_enthalpy_kcal_per_mol": 343.0}
{"substituent": "phenyl", "molecule": "NC(=O)c1ccc(-c2ccccc2)[nH]1", "product": "NC(=O)c1ccc(-c2ccccc2)[n-]1", "deprotonation_enthalpy_kcal_per_mol": 337.7}
{"substituent": "carbamoyl", "molecule": "NC(=O)c1ccc(C(N)=O)[nH]1", "product": "NC(=O)c1ccc(C(N)=O)[n-]1", "deprotonation_enthalpy_kcal_per_mol": 332.6}
{"substituent": "hydroxy", "molecule": "NC(=O)c1ccc(O)[nH]1", "product": "NC(=O)c1ccc(O)[n-]1", "deprotonation_enthalpy_kcal_per_mol": 338.9}
{"substituent": "benzyl", "molecule": "NC(=O)c1ccc(Cc2ccccc2)[nH]1", "product": "NC(=O)c1ccc(Cc2ccccc2)[n-]1", "deprotonation_enthalpy_kcal_per_mol": 341.8}
{"substituent": "tert-butyl", "molecule": "CC(C)(C)c1ccc(C(N)=O)[nH]1", "product": "CC(C)(C)c1ccc(C(N)=O)[n-]1", "deprotonation_enthalpy_kcal_per_mol": 343.5}
{"substituent": "acetyl", "molecule": "CC(=O)c1ccc(C(N)=O)[nH]1", "product": "CC(=O)c1ccc(C(N)=O)[n-]1", "deprotonation_enthalpy_kcal_per_mol": 334.1}
{"substituent": "trifluoromethyl", "molecule": "NC(=O)c1ccc(C(F)(F)F)[nH]1", "product": "NC(=O)c1ccc(C(F)(F)F)[n-]1", "deprotonation_enthalpy_kcal_per_mol": 331.1}
{"substituent": "ethyl", "molecule": "CCc1ccc(C(N)=O)[nH]1", "product": "CCc1ccc(C(N)=O)[n-]1", "deprotonation_enthalpy_kcal_per_mol": 344.9}
{"substituent": "nitro", "molecule": "NC(=O)c1ccc([N+](=O)[O-])[nH]1", "product": "NC(=O)c1ccc([N+](=O)[O-])[n-]1", "deprotonation_enthalpy_kcal_per_mol": 324.1}
{"substituent": "ethynyl", "molecule": "C#Cc1ccc(C(N)=O)[nH]1", "product": "C#Cc1ccc(C(N)=O)[n-]1", "deprotonation_enthalpy_kcal_per_mol": 337.6}
{"substituent": "carboxy", "molecule": "NC(=O)c1ccc(C(=O)O)[nH]1", "product": "NC(=O)c1ccc(C(=O)O)[n-]1", "deprotonation_enthalpy_kcal_per_mol": 334.7}
{"substituent": "methoxy", "molecule": "COc1ccc(C(N)=O)[nH]1", "product": "COc1ccc(C(N)=O)[n-]1", "deprotonation_enthalpy_kcal_per_mol": 340.9}
{"substituent": "aminomethyl", "molecule": "NCc1ccc(C(N)=O)[nH]1", "product": "NCc1ccc(C(N)=O)[n-]1", "deprotonation_enthalpy_kcal_per_mol": 342.5}
{"substituent": "acetamido", "molecule": "CC(=O)Nc1ccc(C(N)=O)[nH]1", "product": "CC(=O)Nc1ccc(C(N)=O)[n-]1", "deprotonation_enthalpy_kcal_per_mol": 335.3}
{"substituent": "vinyl", "molecule": "C=Cc1ccc(C(N)=O)[nH]1", "product": "C=Cc1ccc(C(N)=O)[n-]1", "deprotonation_enthalpy_kcal_per_mol": 340.8}
{"substituent": "cyclopropyl", "molecule": "NC(=O)c1ccc(C2CC2)[nH]1", "product": "NC(=O)c1ccc(C2CC2)[n-]1", "deprotonation_enthalpy_kcal_per_mol": 343.2}
{"substituent": "amino", "molecule": "NC(=O)c1ccc(N)[nH]1", "product": "NC(=O)c1ccc(N)[n-]1", "deprotonation_enthalpy_kcal_per_mol": 343.7}
{"substituent": "methyl", "molecule": "Cc1ccc(C(N)=O)[nH]1", "product": "Cc1ccc(C(N)=O)[n-]1", "deprotonation_enthalpy_kcal_per_mol": 345.9}
{"substituent": "methylthio", "molecule": "CSc1ccc(C(N)=O)[nH]1", "product": "CSc1ccc(C(N)=O)[n-]1", "deprotonation_enthalpy_kcal_per_mol": 340.8}
{"substituent": "mercapto", "molecule": "NC(=O)c1ccc(S)[nH]1", "product": "NC(=O)c1ccc(S)[n-]1", "deprotonation_enthalpy_kcal_per_mol": 338.1}
{"substituent": "H", "molecule": "NC(=O)c1ccc[nH]1", "product": "NC(=O)c1ccc[n-]1", "deprotonation_enthalpy_kcal_per_mol": 345.2}
{"substituent": "formyl", "molecule": "NC(=O)c1ccc(C=O)[nH]1", "product": "NC(=O)c1ccc(C=O)[n-]1", "deprotonation_enthalpy_kcal_per_mol": 331.9}
{"substituent": "methylsulfonyl", "molecule": "CS(=O)(=O)c1ccc(C(N)=O)[nH]1", "product": "CS(=O)(=O)c1ccc(C(N)=O)[n-]1", "deprotonation_enthalpy_kcal_per_mol": 326.3}